Calculated proton affinities (gas phase, 298.15 K, from a machine-learned potential, ±0.5 kcal/mol)

CC(=O)CCC(C)C=O:

| ion formed | atom | proton affinity (kcal/mol) |
| --- | --- | --- |
| CC(=[OH+])CCC(C)C=O | O | 212.8 |

CC(=O)CCC(C=O)C1CC1:

| ion formed | atom | proton affinity (kcal/mol) |
| --- | --- | --- |
| CC(=[OH+])CCC(C=O)C1CC1 | O | 213.9 |

CC(=O)CCC(C=O)S(C)=O:

| ion formed | atom | proton affinity (kcal/mol) |
| --- | --- | --- |
| CC(=O)CCC(C=O)S(C)=[OH+] | O | 223.0 |

CC(=O)CCC(C=O)c1ccc(F)cc1:

| ion formed | atom | proton affinity (kcal/mol) |
| --- | --- | --- |
| CC(=[OH+])CCC(C=O)c1ccc(F)cc1 | O | 212.6 |

CC(=O)CCC(C=O)c1ccc([N+](=O)[O-])cc1:

| ion formed | atom | proton affinity (kcal/mol) |
| --- | --- | --- |
| CC(=[OH+])CCC(C=O)c1ccc([N+](=O)[O-])cc1 | O | 207.7 |

CC(=O)CCCC=O:

| ion formed | atom | proton affinity (kcal/mol) |
| --- | --- | --- |
| CC(=[OH+])CCCC=O | O | 211.7 |

CC(=O)NC(C=O)Cc1ccc(C)cc1:

| ion formed | atom | proton affinity (kcal/mol) |
| --- | --- | --- |
| CC(=[OH+])NC(C=O)Cc1ccc(C)cc1 | O | 217.5 |

CC(=O)NCCC=O:

| ion formed | atom | proton affinity (kcal/mol) |
| --- | --- | --- |
| CC(=[OH+])NCCC=O | O | 219.3 |